# Calculated proton affinities (gas phase, 298.15 K, ±0.02 eV)

## COC(C)CN(C)C

ion formed,atom,proton affinity (eV)
COC(C)C[NH+](C)C,N,10.282

## COC(C)CNC(C)=O

ion formed,atom,proton affinity (eV)
COC(C)CNC(C)=[OH+],O,9.765

## COC(C)CS(C)(=O)=O

ion formed,atom,proton affinity (eV)
C[OH+]C(C)CS(C)(=O)=O,O,8.963
COC(C)CS(C)(=O)=[OH+],O,8.948

## COC(C)CSC

ion formed,atom,proton affinity (eV)
COC(C)C[SH+]C,S,8.995
C[OH+]C(C)CSC,O,8.935

## COC(C)Cc1ccccc1

ion formed,atom,proton affinity (eV)
C[OH+]C(C)Cc1ccccc1,O,8.930

## COCC(C)Cc1ccccc1

ion formed,atom,proton affinity (eV)
C[OH+]CC(C)Cc1ccccc1,O,8.981

## COCC(C)N(C)C

ion formed,atom,proton affinity (eV)
COCC(C)[NH+](C)C,N,10.341

## COCC(C)NC(C)=O

ion formed,atom,proton affinity (eV)
COCC(C)NC(C)=[OH+],O,9.774